**Geometry, calculated (gas phase, Å, at the energy minimum)**

26
C9H14O2S
H -3.463 1.804 1.595
H 0.072 0.201 -2.682
C -0.783 -0.976 0.706
H -0.825 3.438 1.569
O -0.139 -0.783 -0.497
O 1.817 -2.482 1.398
C -1.395 0.039 1.312
C 1.012 -1.656 -2.379
C 0.666 -0.596 -3.106
C 0.652 -1.838 -0.944
S 2.221 -2.050 0.037
H 1.823 0.202 0.673
H 0.961 -0.520 -4.142
H 3.558 -0.236 0.678
H 0.160 -2.802 -0.775
H 2.730 0.094 -0.873
H -1.901 -0.183 2.243
H 1.602 -2.454 -2.811
C -1.419 1.426 0.821
H -0.897 1.597 -0.109
C -2.646 2.269 1.064
H -2.940 2.961 0.289
C 2.620 -0.305 0.134
C -1.387 2.553 1.825
H -0.741 -1.978 1.108
H -1.357 2.277 2.868

Structure: C=C[C@H](O/C=C\C1CC1)[S@@](C)=O

25
C12H11NO
C -0.806 -0.962 0.158
H 1.464 3.082 -0.442
C -1.043 2.473 1.765
H 1.625 -4.524 -1.210
O -2.828 -1.446 -1.065
H -1.625 2.978 2.523
H 1.066 0.691 -0.939
C -1.270 1.137 1.473
H 2.607 -3.176 -0.624
H -1.362 -1.417 0.980
C 0.447 -1.752 -0.123
C 0.578 -2.663 -1.087
N 0.383 5.672 1.606
C -0.513 0.481 0.501
C -1.724 -0.965 -1.052
C 1.822 -3.458 -1.324
H 2.192 -3.308 -2.338
C 0.187 4.556 1.368
H -0.261 -2.872 -1.744
H -1.303 -0.469 -1.946
C 0.703 2.531 0.092
H -2.041 0.595 2.003
C 0.472 1.192 -0.187
C -0.054 3.173 1.072
H 1.286 -1.552 0.537

Structure: C/C=C/[C@H](C=O)c1ccc(C#N)cc1

25
C12H11NO
C -0.225 0.828 1.899
H -2.062 -0.428 -0.330
C 0.557 1.676 -2.311
H -2.539 -1.592 3.574
C 1.820 1.184 -2.643
C -1.614 -0.737 0.606
H 2.236 -1.006 -0.096
C -2.337 -1.474 1.454
H -0.709 1.764 1.565
C 1.765 -0.257 -0.718
H 0.096 2.428 -2.934
H 3.403 -0.163 -2.105
C -0.096 1.190 -1.188
C 2.425 0.214 -1.843
C 2.496 1.675 -3.809
H -1.981 -3.073 2.822
H -0.873 -1.707 3.027
N 3.039 2.070 -4.752
H 0.393 -1.095 1.298
H -3.344 -1.736 1.149
C -1.895 -1.986 2.787
C 0.497 0.217 -0.380
C -0.192 -0.286 0.862
H -1.078 1.573 -0.945
O 0.219 0.720 3.013

Structure: C/C=C\[C@H](C=O)c1ccc(C#N)cc1

14
C6H5FN2
N -0.096 0.328 -0.789
C -2.391 -0.010 -1.525
F 2.216 1.855 0.254
H 2.556 0.150 1.280
H 0.280 -1.011 2.152
H 2.686 0.061 -0.491
C -0.067 -0.648 1.201
N -3.230 0.127 -2.313
H -2.210 -1.293 1.096
C 2.112 0.469 0.340
C 0.692 0.053 0.290
H 0.171 0.889 -1.579
C -1.354 -0.173 -0.573
C -1.363 -0.798 0.656

Structure: N#Cc1ccc(CF)[nH]1

38
C13H20ClF2NO
F 1.841 -0.844 -3.708
N -0.758 -2.143 0.500
H -0.742 3.984 1.716
C -0.080 0.184 0.935
C -0.427 -3.464 0.498
C -1.454 0.779 0.612
H 0.823 2.255 2.502
H 1.574 3.212 1.239
H -1.595 -5.140 -0.072
H 2.433 1.017 -3.340
C 0.230 -1.123 0.207
C 0.783 2.491 1.435
C -1.563 -4.425 0.745
C 1.050 1.196 0.664
H -0.550 -0.572 -1.730
C 1.496 0.104 -1.581
O 0.717 -3.847 0.328
C 1.629 0.337 -3.071
H -2.242 0.066 0.867
H -0.622 3.405 0.071
H 1.173 -1.514 0.593
H 2.454 -0.298 -1.238
H 0.372 1.913 -1.276
H -2.530 -3.934 0.836
H 1.985 0.760 1.030
Cl 2.613 2.539 -1.119
H -1.354 -4.974 1.660
C -0.584 3.087 1.117
C -1.690 2.074 1.385
H 0.644 -1.864 -1.759
C 0.391 -0.913 -1.294
H -1.548 0.976 -0.459
H -1.714 1.848 2.456
H -2.664 2.490 1.126
C 1.233 1.410 -0.839
H -1.730 -1.894 0.521
F 0.466 0.851 -3.568
H -0.061 -0.027 2.009

Structure: CC(=O)N[C@H]1C[C@@H](C(F)F)[C@H](Cl)[C@H]2CCCC[C@H]21

38
C13H20ClF2NO
F -0.686 -2.743 -3.423
H -0.250 -2.380 -0.905
H 1.079 1.293 3.647
H 2.507 -0.365 0.726
C 1.497 -0.664 0.434
H -1.302 -0.271 0.136
C 0.653 0.614 0.252
C -0.422 -0.423 -1.809
F 1.225 -1.729 -3.748
H 1.348 -2.477 1.614
H 0.157 0.198 -2.499
H 2.312 1.051 2.436
C 0.331 1.248 1.625
H -0.999 2.225 -1.379
H 2.235 -0.767 -1.577
N -1.383 1.550 -0.743
H -0.688 0.971 1.910
C 1.658 -1.392 -0.897
H 2.103 -1.114 3.359
H -1.381 -0.631 -2.281
H -0.161 -1.605 1.442
O -3.114 1.062 0.637
H 0.377 -0.958 3.613
C 0.333 -1.730 -1.563
H 1.049 -3.432 -2.741
C -0.648 0.324 -0.503
H -4.142 2.911 -1.087
C 1.182 -0.740 2.910
C 1.290 0.778 2.710
H -3.476 3.677 0.347
C -2.580 1.821 -0.155
H 0.342 2.335 1.545
H 1.237 1.321 -0.350
Cl 2.675 -2.862 -0.673
C 0.914 -1.479 1.586
C 0.525 -2.488 -2.858
C -3.218 3.128 -0.555
H -2.580 3.744 -1.185

Structure: CC(=O)N[C@H]1C[C@@H](C(F)F)[C@H](Cl)[C@@H]2CCCC[C@@H]21